Reaction enthalpies from bond strengths (computed, gas phase, 298.15 K, bond dissociation enthalpies in kJ/mol, machine-learned potential, ±1.9 kJ/mol)

CC(F)C(N)=O + bromine, BrBr → hydrogen bromide, Br + NC(=O)C(F)CBr; broken H-C in CC(F)C(N)=O 431.6, Br-Br in bromine, BrBr 192.5; formed H-Br in hydrogen bromide, Br 364.7, C-Br in NC(=O)C(F)CBr 293.4; ΔH 624.1 - 658.1 = -34.0 kJ/mol